# Bond dissociation enthalpy by substituent (calculated, gas phase, 298.15 K, machine-learned potential, ±0.6 kcal/mol)

| substituent | molecule | product | bond dissociation enthalpy (kcal/mol) |
| --- | --- | --- | --- |
| cyclopropyl | O=C(OCC1CC1)c1cccc(C2CC2)c1 | O=C(OCC1CC1)c1[c]ccc(C2CC2)c1 + [H] | 113.1 |
| H | O=C(OCC1CC1)c1ccccc1 | O=C(OCC1CC1)c1[c]cccc1 + [H] | 113.6 |
| aminomethyl | NCc1cccc(C(=O)OCC2CC2)c1 | NCc1cc[c]c(C(=O)OCC2CC2)c1 + [H] | 113.8 |
| acetyl | CC(=O)c1cccc(C(=O)OCC2CC2)c1 | CC(=O)c1cc[c]c(C(=O)OCC2CC2)c1 + [H] | 113.9 |
| hydroxymethyl | O=C(OCC1CC1)c1cccc(CO)c1 | O=C(OCC1CC1)c1[c]ccc(CO)c1 + [H] | 113.9 |
| methoxycarbonyl | COC(=O)c1cccc(C(=O)OCC2CC2)c1 | COC(=O)c1cc[c]c(C(=O)OCC2CC2)c1 + [H] | 113.9 |
| isopropyl | CC(C)c1cccc(C(=O)OCC2CC2)c1 | CC(C)c1cc[c]c(C(=O)OCC2CC2)c1 + [H] | 113.9 |
| formyl | O=Cc1cccc(C(=O)OCC2CC2)c1 | O=Cc1cc[c]c(C(=O)OCC2CC2)c1 + [H] | 113.9 |
| ethyl | CCc1cccc(C(=O)OCC2CC2)c1 | CCc1cc[c]c(C(=O)OCC2CC2)c1 + [H] | 113.9 |
| methyl | Cc1cccc(C(=O)OCC2CC2)c1 | Cc1cc[c]c(C(=O)OCC2CC2)c1 + [H] | 113.9 |
| carbamoyl | NC(=O)c1cccc(C(=O)OCC2CC2)c1 | NC(=O)c1cc[c]c(C(=O)OCC2CC2)c1 + [H] | 113.9 |
| tert-butyl | CC(C)(C)c1cccc(C(=O)OCC2CC2)c1 | CC(C)(C)c1cc[c]c(C(=O)OCC2CC2)c1 + [H] | 113.9 |
| vinyl | C=Cc1cccc(C(=O)OCC2CC2)c1 | C=Cc1cc[c]c(C(=O)OCC2CC2)c1 + [H] | 114.0 |
| carboxy | O=C(O)c1cccc(C(=O)OCC2CC2)c1 | O=C(OCC1CC1)c1[c]ccc(C(=O)O)c1 + [H] | 114.0 |
| ethynyl | C#Cc1cccc(C(=O)OCC2CC2)c1 | C#Cc1cc[c]c(C(=O)OCC2CC2)c1 + [H] | 114.1 |
| trifluoromethyl | O=C(OCC1CC1)c1cccc(C(F)(F)F)c1 | O=C(OCC1CC1)c1[c]ccc(C(F)(F)F)c1 + [H] | 114.3 |
| acetoxy | CC(=O)Oc1cccc(C(=O)OCC2CC2)c1 | CC(=O)Oc1cc[c]c(C(=O)OCC2CC2)c1 + [H] | 114.3 |
| mercapto | O=C(OCC1CC1)c1cccc(S)c1 | O=C(OCC1CC1)c1[c]ccc(S)c1 + [H] | 114.4 |
| methylthio | CSc1cccc(C(=O)OCC2CC2)c1 | CSc1cc[c]c(C(=O)OCC2CC2)c1 + [H] | 114.4 |
| cyano | N#Cc1cccc(C(=O)OCC2CC2)c1 | N#Cc1cc[c]c(C(=O)OCC2CC2)c1 + [H] | 114.4 |
| methylsulfonyl | CS(=O)(=O)c1cccc(C(=O)OCC2CC2)c1 | CS(=O)(=O)c1cc[c]c(C(=O)OCC2CC2)c1 + [H] | 114.4 |
| bromo | O=C(OCC1CC1)c1cccc(Br)c1 | O=C(OCC1CC1)c1[c]ccc(Br)c1 + [H] | 114.4 |
| acetamido | CC(=O)Nc1cccc(C(=O)OCC2CC2)c1 | CC(=O)Nc1cc[c]c(C(=O)OCC2CC2)c1 + [H] | 114.4 |
| chloro | O=C(OCC1CC1)c1cccc(Cl)c1 | O=C(OCC1CC1)c1[c]ccc(Cl)c1 + [H] | 114.5 |
| methoxy | COc1cccc(C(=O)OCC2CC2)c1 | COc1cc[c]c(C(=O)OCC2CC2)c1 + [H] | 114.6 |
| amino | Nc1cccc(C(=O)OCC2CC2)c1 | Nc1cc[c]c(C(=O)OCC2CC2)c1 + [H] | 114.7 |
| hydroxy | O=C(OCC1CC1)c1cccc(O)c1 | O=C(OCC1CC1)c1[c]ccc(O)c1 + [H] | 114.7 |
| dimethylamino | CN(C)c1cccc(C(=O)OCC2CC2)c1 | CN(C)c1cc[c]c(C(=O)OCC2CC2)c1 + [H] | 114.7 |
| nitro | O=C(OCC1CC1)c1cccc([N+](=O)[O-])c1 | O=C(OCC1CC1)c1[c]ccc([N+](=O)[O-])c1 + [H] | 114.7 |
| fluoro | O=C(OCC1CC1)c1cccc(F)c1 | O=C(OCC1CC1)c1[c]ccc(F)c1 + [H] | 114.7 |

| substituent | molecule | product | bond dissociation enthalpy (kcal/mol) |
| --- | --- | --- | --- |
| vinyl | C=CC(O)C(=O)OCc1ccccc1 | C=C[CH]C(=O)OCc1ccccc1 + [OH] | 77.5 |
| ethynyl | C#CC(O)C(=O)OCc1ccccc1 | C#C[CH]C(=O)OCc1ccccc1 + [OH] | 79.0 |
| mercapto | O=C(OCc1ccccc1)C(O)S | O=C([CH]S)OCc1ccccc1 + [OH] | 80.0 |
| amino | NC(O)C(=O)OCc1ccccc1 | N[CH]C(=O)OCc1ccccc1 + [OH] | 80.2 |
| phenyl | O=C(OCc1ccccc1)C(O)c1ccccc1 | O=C([CH]c1ccccc1)OCc1ccccc1 + [OH] | 81.0 |
| methylthio | CSC(O)C(=O)OCc1ccccc1 | CS[CH]C(=O)OCc1ccccc1 + [OH] | 81.7 |
| dimethylamino | CN(C)C(O)C(=O)OCc1ccccc1 | CN(C)[CH]C(=O)OCc1ccccc1 + [OH] | 82.1 |
| acetamido | CC(=O)NC(O)C(=O)OCc1ccccc1 | CC(=O)N[CH]C(=O)OCc1ccccc1 + [OH] | 82.2 |
| cyano | N#CC(O)C(=O)OCc1ccccc1 | N#C[CH]C(=O)OCc1ccccc1 + [OH] | 82.8 |
| hydroxy | O=C(OCc1ccccc1)C(O)O | O=C([CH]O)OCc1ccccc1 + [OH] | 84.6 |
| formyl | O=CC(O)C(=O)OCc1ccccc1 | O=C[CH]C(=O)OCc1ccccc1 + [OH] | 85.3 |
| carboxy | O=C(O)C(O)C(=O)OCc1ccccc1 | O=C(O)[CH]C(=O)OCc1ccccc1 + [OH] | 86.7 |
| cyclopropyl | O=C(OCc1ccccc1)C(O)C1CC1 | O=C([CH]C1CC1)OCc1ccccc1 + [OH] | 87.0 |
| carbamoyl | NC(=O)C(O)C(=O)OCc1ccccc1 | NC(=O)[CH]C(=O)OCc1ccccc1 + [OH] | 88.0 |
| acetyl | CC(=O)C(O)C(=O)OCc1ccccc1 | CC(=O)[CH]C(=O)OCc1ccccc1 + [OH] | 88.3 |
| methyl | CC(O)C(=O)OCc1ccccc1 | C[CH]C(=O)OCc1ccccc1 + [OH] | 89.8 |
| methoxycarbonyl | COC(=O)C(O)C(=O)OCc1ccccc1 | COC(=O)[CH]C(=O)OCc1ccccc1 + [OH] | 90.4 |
| methoxy | COC(O)C(=O)OCc1ccccc1 | CO[CH]C(=O)OCc1ccccc1 + [OH] | 90.7 |
| H | O=C(CO)OCc1ccccc1 | [CH2]C(=O)OCc1ccccc1 + [OH] | 91.1 |
| chloro | O=C(OCc1ccccc1)C(O)Cl | O=C([CH]Cl)OCc1ccccc1 + [OH] | 91.2 |
| ethyl | CCC(O)C(=O)OCc1ccccc1 | CC[CH]C(=O)OCc1ccccc1 + [OH] | 91.4 |
| tert-butyl | CC(C)(C)C(O)C(=O)OCc1ccccc1 | CC(C)(C)[CH]C(=O)OCc1ccccc1 + [OH] | 91.4 |
| aminomethyl | NCC(O)C(=O)OCc1ccccc1 | NC[CH]C(=O)OCc1ccccc1 + [OH] | 91.9 |
| hydroxymethyl | O=C(OCc1ccccc1)C(O)CO | O=C([CH]CO)OCc1ccccc1 + [OH] | 92.0 |
| isopropyl | CC(C)C(O)C(=O)OCc1ccccc1 | CC(C)[CH]C(=O)OCc1ccccc1 + [OH] | 92.2 |
| bromo | O=C(OCc1ccccc1)C(O)Br | O=C([CH]Br)OCc1ccccc1 + [OH] | 92.3 |
| acetoxy | CC(=O)OC(O)C(=O)OCc1ccccc1 | CC(=O)O[CH]C(=O)OCc1ccccc1 + [OH] | 92.9 |
| trifluoromethyl | O=C(OCc1ccccc1)C(O)C(F)(F)F | O=C([CH]C(F)(F)F)OCc1ccccc1 + [OH] | 93.8 |
| methylsulfonyl | CS(=O)(=O)C(O)C(=O)OCc1ccccc1 | CS(=O)(=O)[CH]C(=O)OCc1ccccc1 + [OH] | 94.6 |
| nitro | O=C(OCc1ccccc1)C(O)[N+](=O)[O-] | O=C([CH][N+](=O)[O-])OCc1ccccc1 + [OH] | 97.5 |
| fluoro | O=C(OCc1ccccc1)C(O)F | O=C([CH]F)OCc1ccccc1 + [OH] | 97.9 |

| substituent | molecule | product | bond dissociation enthalpy (kcal/mol) |
| --- | --- | --- | --- |
| vinyl | C=CC(Cl)CC | C=C[CH]Cl + [CH2]C | 74.3 |
| 2-furyl | CCC(Cl)c1ccco1 | [CH2]C + Cl[CH]c1ccco1 | 75.4 |
| isopropenyl | C=C(C)C(Cl)CC | C=C(C)[CH]Cl + [CH2]C | 75.6 |
| 4-cyanophenyl | CCC(Cl)c1ccc(C#N)cc1 | [CH2]C + N#Cc1ccc([CH]Cl)cc1 | 76.0 |
| 4-nitrophenyl | CCC(Cl)c1ccc([N+](=O)[O-])cc1 | [CH2]C + O=[N+]([O-])c1ccc([CH]Cl)cc1 | 76.1 |
| 4-aminophenyl | CCC(Cl)c1ccc(N)cc1 | [CH2]C + Nc1ccc([CH]Cl)cc1 | 76.2 |
| 4-chlorophenyl | CCC(Cl)c1ccc(Cl)cc1 | [CH2]C + Cl[CH]c1ccc(Cl)cc1 | 76.6 |
| 4-methylphenyl | CCC(Cl)c1ccc(C)cc1 | [CH2]C + Cc1ccc([CH]Cl)cc1 | 76.7 |
| 4-methoxyphenyl | CCC(Cl)c1ccc(OC)cc1 | [CH2]C + COc1ccc([CH]Cl)cc1 | 76.8 |
| phenyl | CCC(Cl)c1ccccc1 | [CH2]C + Cl[CH]c1ccccc1 | 76.8 |
| 4-pyridyl | CCC(Cl)c1ccncc1 | [CH2]C + Cl[CH]c1ccncc1 | 77.1 |
| propynyl | CC#CC(Cl)CC | CC#C[CH]Cl + [CH2]C | 77.4 |
| ethynyl | C#CC(Cl)CC | C#C[CH]Cl + [CH2]C | 77.7 |
| acetyl | CCC(Cl)C(C)=O | [CH2]C + CC(=O)[CH]Cl | 79.6 |
| dihydroxyboryl | CCC(Cl)B(O)O | [CH2]C + OB(O)[CH]Cl | 81.4 |
| carboxy | CCC(Cl)C(=O)O | [CH2]C + O=C(O)[CH]Cl | 82.0 |
| methoxycarbonyl | CCC(Cl)C(=O)OC | [CH2]C + COC(=O)[CH]Cl | 82.4 |
| silyl | CCC([SiH3])Cl | [CH2]C + [SiH3][CH]Cl | 83.5 |
| carbamoyl | CCC(Cl)C(N)=O | [CH2]C + NC(=O)[CH]Cl | 83.6 |
| cyclopropyl | CCC(Cl)C1CC1 | [CH2]C + Cl[CH]C1CC1 | 86.1 |
| acetamido | CCC(Cl)NC(C)=O | [CH2]C + CC(=O)N[CH]Cl | 86.1 |
| tert-butyl | CCC(Cl)C(C)(C)C | [CH2]C + CC(C)(C)[CH]Cl | 86.4 |
| amino | CCC(N)Cl | [CH2]C + N[CH]Cl | 87.3 |
| cyclobutyl | CCC(Cl)C1CCC1 | [CH2]C + Cl[CH]C1CCC1 | 87.4 |
| isopropyl | CCC(Cl)C(C)C | [CH2]C + CC(C)[CH]Cl | 87.5 |
| chloromethyl | CCC(Cl)CCl | [CH2]C + Cl[CH]CCl | 88.0 |
| ethyl | CCC(Cl)CC | [CH2]C + CC[CH]Cl | 88.1 |
| benzyl | CCC(Cl)Cc1ccccc1 | [CH2]C + Cl[CH]Cc1ccccc1 | 88.6 |
| aminomethyl | CCC(Cl)CN | [CH2]C + NC[CH]Cl | 88.6 |
| 2-hydroxyethyl | CCC(Cl)CCO | [CH2]C + OCC[CH]Cl | 88.7 |
| 2-oxopropyl | CCC(Cl)CC(C)=O | [CH2]C + CC(=O)C[CH]Cl | 88.7 |
| methoxy | CCC(Cl)OC | [CH2]C + CO[CH]Cl | 89.0 |
| propargyl | C#CCC(Cl)CC | C#CC[CH]Cl + [CH2]C | 89.3 |
| methoxymethyl | CCC(Cl)COC | [CH2]C + COC[CH]Cl | 89.3 |
| phenoxy | CCC(Cl)Oc1ccccc1 | [CH2]C + Cl[CH]Oc1ccccc1 | 89.5 |
| methylsulfonyl | CCC(Cl)S(C)(=O)=O | [CH2]C + CS(=O)(=O)[CH]Cl | 89.6 |
| difluoromethyl | CCC(Cl)C(F)F | [CH2]C + FC(F)[CH]Cl | 89.6 |
| hydroxymethyl | CCC(Cl)CO | [CH2]C + OC[CH]Cl | 89.8 |
| trifluoromethoxy | CCC(Cl)OC(F)(F)F | [CH2]C + FC(F)(F)O[CH]Cl | 92.0 |
| fluoro | CCC(F)Cl | [CH2]C + F[CH]Cl | 92.2 |